**Bond dissociation enthalpies, computed (isolated molecules, 298.15 K, some bonds left out, ±2 kJ/mol)**

CC(=O)OOCc1cccs1:

bond	radicals formed	bond dissociation enthalpy (kJ/mol)
C-H	CC(=O)OOCc1cc[c]s1 + hydrogen atom, [H]	492.0
C-H	CC(=O)OOCc1c[c]cs1 + hydrogen atom, [H]	483.7
C-H	CC(=O)OOCc1[c]ccs1 + hydrogen atom, [H]	483.5
C-H	[CH2]C(=O)OOCc1cccs1 + hydrogen atom, [H]	414.5
C-O	acetyl radical, C[C]=O + [O]OCc1cccs1	328.1
C-O	CC(=O)O[O] + [CH2]c1cccs1	253.6
O-O	CC([O])=O + [O]Cc1cccs1	156.7

CCCC(=O)OOC:

bond	radicals formed	bond dissociation enthalpy (kJ/mol)
C-H	[CH2]CCC(=O)OOC + hydrogen atom, [H]	426.0
C-H	C[CH]CC(=O)OOC + hydrogen atom, [H]	415.8
C-H	CC[CH]C(=O)OOC + hydrogen atom, [H]	396.0
C-C	methyl radical, [CH3] + [CH2]CC(=O)OOC	377.2
C-C	ethyl radical, [CH2]C + [CH2]C(=O)OOC	360.6
C-O	CCC[C]=O + CO[O]	325.7
C-O	CCCC(=O)O[O] + methyl radical, [CH3]	310.7
O-O	CCCC([O])=O + methoxy radical, C[O]	153.4

CCCOOC(C)=O:

bond	radicals formed	bond dissociation enthalpy (kJ/mol)
C-H	[CH2]CCOOC(C)=O + hydrogen atom, [H]	424.8
C-H	[CH2]C(=O)OOCCC + hydrogen atom, [H]	413.3
C-H	C[CH]COOC(C)=O + hydrogen atom, [H]	413.2
C-C	methyl radical, [CH3] + [CH2]COOC(C)=O	380.0
C-O	CCCO[O] + acetyl radical, C[C]=O	323.3
C-O	[CH2]CC + CC(=O)O[O]	319.7
O-O	CCC[O] + CC([O])=O	151.6

COC(=O)COOC(C)=O:

bond	radicals formed	bond dissociation enthalpy (kJ/mol)
C-O	methoxy radical, C[O] + CC(=O)OOC[C]=O	421.1
C-H	[CH2]OC(=O)COOC(C)=O + hydrogen atom, [H]	419.0
C-H	[CH2]C(=O)OOCC(=O)OC + hydrogen atom, [H]	415.9
C-O	methyl radical, [CH3] + CC(=O)OOCC([O])=O	375.7
C-O	COC(=O)CO[O] + acetyl radical, C[C]=O	333.4
C-O	[CH2]C(=O)OC + CC(=O)O[O]	288.3
O-O	COC(=O)C[O] + CC([O])=O	155.3